Proton affinities (calculated, isolated molecules, 298.15 K, from a machine-learned potential, ±1.8 kJ/mol):

C=CC[SiH2]S:

| ion formed | atom | proton affinity (kJ/mol) |
| --- | --- | --- |
| C=CC[SiH2][SH2+] | S | 792.3 |

C=C[SiH2]CS(C)=O:

| ion formed | atom | proton affinity (kJ/mol) |
| --- | --- | --- |
| C=C[SiH2]CS(C)=[OH+] | O | 906.2 |

CC(=O)C[SiH2]F:

| ion formed | atom | proton affinity (kJ/mol) |
| --- | --- | --- |
| CC(=[OH+])C[SiH2]F | O | 830.7 |

CC(=O)NC[SiH2]S:

| ion formed | atom | proton affinity (kJ/mol) |
| --- | --- | --- |
| CC(=[OH+])NC[SiH2]S | O | 901.6 |

CC(=O)[SiH2]CS:

| ion formed | atom | proton affinity (kJ/mol) |
| --- | --- | --- |
| CC(=[OH+])[SiH2]CS | O | 851.7 |

CC(C)[SiH2]CC#N:

| ion formed | atom | proton affinity (kJ/mol) |
| --- | --- | --- |
| CC(C)[SiH2]CC#[NH+] | N | 820.9 |